**Reaction enthalpies from bond strengths (computed, gas phase, 298.15 K, bond dissociation enthalpies in kJ/mol, machine-learned potential, ±2 kJ/mol)**

CC(=CC(N)=O)C(F)F + hydrogen peroxide (OO) -> OC(F)F + CC(O)=CC(N)=O; broken C-C in CC(=CC(N)=O)C(F)F 420, O-O in hydrogen peroxide (OO) 210; formed C-O in OC(F)F 468, C-O in CC(O)=CC(N)=O 502; ΔH 630 - 970 = -340 kJ/mol

CC(=CC1CO1)S(C)=O + hydrogen sulfide (S) -> mercaptooxirane (SC1CO1) + C=C(C)S(C)=O; broken C-C in CC(=CC1CO1)S(C)=O 446, S-H in hydrogen sulfide (S) 380; formed C-S in mercaptooxirane (SC1CO1) 331, C-H in C=C(C)S(C)=O 464; ΔH 826 - 795 = 31 kJ/mol